Computed isomers of C7H10N4S (isolated molecules, 298.15 K, machine-learned potential, ±0.02 eV)

isomer,enthalpy above the lowest of these (eV)
C1N[C@H]2c3nn[nH]c3CC[C@H]2S1,0.000
C(=N\c1nnsn1)/C1CCCC1,0.392